**Bond lengths and angles (calculated, gas phase, atoms numbered as in the SMILES, hydrogens last)**

**C=C[C@@H](OC(=O)CCC)[C@H]1CO1**

bond,length (Å)
C1=C2,1.330
C2-C3,1.500
C3-O4,1.433
O4-C5,1.352
C5=O6,1.202
C5-C7,1.506
C7-C8,1.521
C8-C9,1.522
C3-C10,1.500
C10-C11,1.460
C11-O12,1.429
O12-C10,1.424

angle,value (degrees)
C1-C2-C3,124.9
C2-C3-O4,111.4
C2-C3-C10,110.9
O4-C3-C10,106.4
C3-O4-C5,115.7
O4-C5-O6,123.6
O4-C5-C7,110.9
O6-C5-C7,125.4
C5-C7-C8,112.4
C7-C8-C9,112.3
C3-C10-C11,120.0
C3-C10-O12,116.1
C11-C10-O12,59.4
C10-C11-O12,59.0

**C=CO[C@@H](/C=C\Cl)S(C)(=O)=O**

bond,length (Å)
C1=C2,1.331
C2-O3,1.366
O3-C4,1.410
C4-C5,1.490
C5=C6,1.329
C6-Cl7,1.722
C4-S8,1.812
S8-C9,1.764
S8=O10,1.431
S8=O11,1.432

angle,value (degrees)
C1-C2-O3,127.8
C2-O3-C4,116.3
O3-C4-C5,112.8
O3-C4-S8,105.7
C5-C4-S8,107.7
C4-C5-C6,125.4
C5-C6-Cl7,124.0
C4-S8-C9,103.0
C4-S8-O10,108.3
C4-S8-O11,106.0
C9-S8-O10,108.6
C9-S8-O11,108.9
O10-S8-O11,120.6